Conformers of CS[C@@]1(C(C)(C)C)C(C)(C)CC[C@@H](CO)[C@]1(C)C(=O)c1ncsn1, computed (isolated molecules, atoms numbered as in the SMILES, hydrogens last, ±0.1 kcal/mol)

conformer: shape | energy above the lowest (kcal/mol)
1: C1-S2-C3-C4 -85°; S2-C3-C4-C5 168°; C12-C13-C14-O15 -83°; C13-C14-O15-H50 -74°; C13-C16-C18-O19 -8°; S2 on C3 equatorial; C4 on C3 axial; C9 on C8 axial; C10 on C8 equatorial; C14 on C13 equatorial; C17 on C16 axial; C18 on C16 equatorial | 0.00
2: C1-S2-C3-C4 -83°; S2-C3-C4-C5 172°; C12-C13-C14-O15 -177°; C13-C14-O15-H50 57°; C13-C16-C18-O19 141°; hydrogen bond O15-H···N24 2.01 Å | 0.29
3: C1-S2-C3-C4 54°; S2-C3-C4-C5 160°; C12-C13-C14-O15 -80°; C13-C14-O15-H50 168°; C13-C16-C18-O19 159°; S2 on C3 equatorial; C4 on C3 axial; C9 on C8 equatorial; C10 on C8 axial; C14 on C13 equatorial; C17 on C16 axial; C18 on C16 equatorial | 1.84
4: C1-S2-C3-C4 52°; S2-C3-C4-C5 -90°; C12-C13-C14-O15 -71°; C13-C14-O15-H50 69°; C13-C16-C18-O19 -63° | 2.29
5: C1-S2-C3-C4 -53°; S2-C3-C4-C5 -36°; C12-C13-C14-O15 41°; C13-C14-O15-H50 -180°; C13-C16-C18-O19 -16°; S2 on C3 equatorial; C4 on C3 axial; C9 on C8 equatorial; C10 on C8 axial; C14 on C13 equatorial; C17 on C16 axial; C18 on C16 equatorial | 4.35